Calculated conformers (isolated molecules, atoms numbered as in the SMILES, hydrogens last, ±0.004 eV)

**CC[C@@H]1CC[C@H](C=O)[C@@H](N(C)C)C1**

conformer: shape | relative energy (eV)
- 1: C1-C2-C3-C4 -63°; C5-C6-C7-O8 12°; C6-C9-N10-C11 174°; C2 on C3 equatorial; C7 on C6 axial; N10 on C9 axial | 0.000
- 2: C1-C2-C3-C4 -58°; C5-C6-C7-O8 8°; C6-C9-N10-C11 -156° | 0.143
- 3: C1-C2-C3-C4 -65°; C5-C6-C7-O8 2°; C6-C9-N10-C11 -74°; C2 on C3 equatorial; C7 on C6 axial; N10 on C9 axial | 0.150
- 4: C1-C2-C3-C4 -166°; C5-C6-C7-O8 10°; C6-C9-N10-C11 -156° | 0.150
- 5: C1-C2-C3-C4 -175°; C5-C6-C7-O8 2°; C6-C9-N10-C11 -74°; C2 on C3 equatorial; C7 on C6 axial; N10 on C9 axial | 0.150

**CC[C@@H]1CC[C@H](C=O)[C@H](N(C)C)C1**

- 1: C1-C2-C3-C4 -63°; C5-C6-C7-O8 14°; C6-C9-N10-C11 -175°; C2 on C3 equatorial; C7 on C6 axial; N10 on C9 equatorial | 0.000
- 2: C1-C2-C3-C4 63°; C5-C6-C7-O8 12°; C6-C9-N10-C11 -177°; C2 on C3 equatorial; C7 on C6 axial; N10 on C9 equatorial | 0.033
- 3: C1-C2-C3-C4 -64°; C5-C6-C7-O8 -8°; C6-C9-N10-C11 139°; C2 on C3 equatorial; C7 on C6 axial; N10 on C9 equatorial | 0.077
- 4: C1-C2-C3-C4 -174°; C5-C6-C7-O8 102°; C6-C9-N10-C11 -70°; C2 on C3 equatorial; C7 on C6 axial; N10 on C9 equatorial | 0.096
- 5: C1-C2-C3-C4 -63°; C5-C6-C7-O8 103°; C6-C9-N10-C11 59°; C2 on C3 equatorial; C7 on C6 axial; N10 on C9 equatorial | 0.097